Calculated bond dissociation enthalpies of CC(=O)OCC=CCN(C)C (gas phase, 298.15 K, machine-learned potential, ±0.5 kcal/mol)

bond	radicals formed	bond dissociation enthalpy (kcal/mol)
C-C	methyl radical, [CH3] + CN(C)CC=CCO[C]=O	93.9
C-O	acetyl radical, C[C]=O + CN(C)CC=CC[O]	99.9
C-O	CC([O])=O + [CH2]C=CCN(C)C	73.7
C-C	[CH2]OC(C)=O + [CH]=CCN(C)C	100.4
C-C	[CH]=CCOC(C)=O + [CH2]N(C)C	93.4
C-N	[CH2]C=CCOC(C)=O + C[N]C	65.1
C-N	C[N]CC=CCOC(C)=O + methyl radical, [CH3]	79.1
C-H	[CH2]C(=O)OCC=CCN(C)C + hydrogen atom, [H]	98.5
C-H	CC(=O)O[CH]C=CCN(C)C + hydrogen atom, [H]	83.9
C-H	CC(=O)OC[C]=CCN(C)C + hydrogen atom, [H]	110.0
C-H	CC(=O)OCC=[C]CN(C)C + hydrogen atom, [H]	109.6
C-H	CC(=O)OCC=C[CH]N(C)C + hydrogen atom, [H]	81.6
C-H	[CH2]N(C)CC=CCOC(C)=O + hydrogen atom, [H]	92.5